## Reaction energies, computed (isolated molecules, 298.15 K, ±2 kJ/mol)

| reaction | reaction enthalpy (kJ/mol) | Gibbs energy of reaction (kJ/mol) |
| --- | --- | --- |
| CC=C=CCF + bromine, BrBr → CC(Br)C(Br)=CCF | -160 | -110 |
| CC=C=CCF + methane, C → C=C=CC + CCF | 10 | 4 |
| CC=C=CCF + bromine, BrBr → CC=C(Br)C(Br)CF | -166 | -117 |
| CC=C=CCF + 1,3-butadiene, C=CC=C → CC=C1CC=CCC1CF | -216 | -153 |